# Reaction thermochemistry (calculated, gas phase, 298.15 K, ±3 kJ/mol)

reaction: type; heat of reaction (kJ/mol); ΔG (kJ/mol)
C=C(C)C=COP(=O)(O)O + hydrogen ([H][H]) ⇌ CC(C)C=COP(=O)(O)O: hydrogenation of the C=C bond; -105.1; -69.4
C=C(C)C=COP(=O)(O)O + methane (C) ⇌ propene (C=CC) + CC=COP(=O)(O)O: exchange of groups with methane; 37.7; 26.0
C=C(C)C=COP(=O)(O)O + ethylene (C=C) ⇌ CC1=CC(OP(=O)(O)O)CCC1: Diels-Alder reaction with ethylene; -178.5; -119.7
C=C(C)C=COP(=O)(O)O + methane (C) ⇌ C=CC=COP(=O)(O)O + ethane (CC): exchange of groups with methane; 23.6; 18.8
CC(=O)Nc1ccc(C#N)cc1 + chlorine (ClCl) ⇌ CC(=O)Nc1ccc(C#N)c(Cl)c1 + hydrogen chloride (Cl): chlorination of the aromatic ring; -113.6; -111.1
CC(=O)Nc1ccc(C#N)cc1 + methane (C) ⇌ ethane (CC) + N#Cc1ccc(NC=O)cc1: exchange of groups with methane; 37.7; 37.3
CC(=O)Nc1ccc(C#N)cc1 + methane (C) ⇌ hydrogen cyanide (C#N) + CC(=O)Nc1ccc(C)cc1: exchange of groups with methane; 40.8; 36.0
CC(=O)Nc1ccc(C#N)cc1 + nitric acid (O[N+](=O)[O-]) ⇌ CC(=O)Nc1ccc(C#N)c([N+](=O)[O-])c1 + water (O): nitration of the aromatic ring with nitric acid; -99.1; -92.5
[C-]#[N+]Cc1cccs1 ⇌ 2-cyanomethylthiophene (N#CCc1cccs1): rearrangement of the isocyanide to the nitrile; -96.2; -95.2
[C-]#[N+]Cc1cccs1 + nitric acid (O[N+](=O)[O-]) ⇌ [C-]#[N+]Cc1cc([N+](=O)[O-])cs1 + water (O): nitration of the aromatic ring with nitric acid; -116.5; -110.6
[C-]#[N+]Cc1cccs1 + methane (C) ⇌ 2-methylthiophene (Cc1cccs1) + methyl isocyanide ([C-]#[N+]C): exchange of groups with methane; 1.9; -4.3
[C-]#[N+]Cc1cccs1 + chlorine (ClCl) ⇌ [C-]#[N+]C(Cl)c1cccs1 + hydrogen chloride (Cl): chlorination of a saturated carbon; -102.9; -100.2
CN(C)CS(=O)(=O)NCC(F)(F)F + methane (C) ⇌ CCNS(=O)(=O)CN(C)C + fluoroform (FC(F)F): exchange of groups with methane; 28.5; 18.3
CN(C)CS(=O)(=O)NCC(F)(F)F + chlorine (ClCl) ⇌ CN(C)C(Cl)S(=O)(=O)NCC(F)(F)F + hydrogen chloride (Cl): chlorination of a saturated carbon; -117.0; -114.4
CN(C)CS(=O)(=O)NCC(F)(F)F + methane (C) ⇌ CC(F)(F)F + CNS(=O)(=O)CN(C)C: exchange of groups with methane; 2.2; -7.2
CN(C)CS(=O)(=O)NCC(F)(F)F + chlorine (ClCl) ⇌ CN(CCl)CS(=O)(=O)NCC(F)(F)F + hydrogen chloride (Cl): chlorination of a saturated carbon; -139.8; -137.7